A distorted molecule: calculated positions (Å), relaxed positions (Å), forces (eV/Å, ±0.009) and work on the way back, half of force times distance (eV); atoms in the order of the SMILES, hydrogens last

NC[C@H]1O[C@@H]1C(=O)O

atom,x (Å),y (Å),z (Å),x0 (Å),y0 (Å),z0 (Å),Fx (eV/Å),Fy (eV/Å),Fz (eV/Å),work (eV)
N1,0.347,-1.789,0.996,0.379,-1.913,0.962,1.042,-9.212,-3.160,0.642
C2,0.433,-0.579,1.348,0.468,-0.558,1.476,2.072,9.630,9.449,0.742
C3,0.313,0.559,0.446,0.254,0.444,0.376,-1.975,-9.470,-6.202,0.820
O4,0.927,0.016,-0.984,0.897,0.145,-0.873,-1.971,2.068,2.403,0.296
C5,-0.556,0.187,-0.718,-0.541,0.125,-0.810,3.609,3.701,-1.740,-0.008
C6,-1.216,1.232,-1.610,-1.216,1.241,-1.548,-1.454,1.301,1.809,0.062
O7,-2.469,1.296,-1.640,-2.406,1.328,-1.651,4.479,0.224,-0.742,0.149
O8,-0.325,2.234,-2.025,-0.373,2.150,-2.060,-8.240,0.905,-0.224,0.164
H9,1.112,-2.029,0.323,1.163,-2.105,0.353,-1.151,0.134,0.539,-0.026
H10,0.454,-2.473,1.779,0.408,-2.581,1.717,-0.393,1.081,-1.036,-0.017
H11,-0.314,-0.370,2.294,-0.317,-0.409,2.219,1.238,-0.197,-2.227,0.085
H12,1.482,-0.238,1.997,1.422,-0.323,1.959,-1.805,-0.884,-1.376,0.118
H13,0.326,1.475,0.677,0.333,1.486,0.668,1.021,6.843,1.847,0.033
H14,-1.008,-0.685,-0.833,-0.999,-0.850,-0.882,-2.091,-3.777,0.361,0.293
H15,0.525,2.019,-2.036,0.525,1.819,-1.908,5.615,-2.347,0.299,0.254

Sum of the work: 3.606 eV. Energy above the relaxed shape: 3.608 eV